Calculated effects of one substituent (gas phase, 298.15 K, ±0.03 eV)

**Bond dissociation enthalpy**

substituent	molecule	product	bond dissociation enthalpy (eV)
methyl	CCOC(=O)c1cccc(C#N)c1	CCOC(=O)c1c[c]cc(C#N)c1 + [H]	4.930
acetamido	CC(=O)NCOC(=O)c1cccc(C#N)c1	CC(=O)NCOC(=O)c1c[c]cc(C#N)c1 + [H]	4.932
ethynyl	C#CCOC(=O)c1cccc(C#N)c1	C#CCOC(=O)c1c[c]cc(C#N)c1 + [H]	4.933
mercapto	N#Cc1cccc(C(=O)OCS)c1	N#Cc1c[c]cc(C(=O)OCS)c1 + [H]	4.933
carboxy	N#Cc1cccc(C(=O)OCC(=O)O)c1	N#Cc1c[c]cc(C(=O)OCC(=O)O)c1 + [H]	4.935
fluoro	N#Cc1cccc(C(=O)OCF)c1	N#Cc1c[c]cc(C(=O)OCF)c1 + [H]	4.938
cyano	N#CCOC(=O)c1cccc(C#N)c1	N#CCOC(=O)c1c[c]cc(C#N)c1 + [H]	4.939
methylsulfonyl	CS(=O)(=O)COC(=O)c1cccc(C#N)c1	CS(=O)(=O)COC(=O)c1c[c]cc(C#N)c1 + [H]	4.942

substituent	molecule	product	bond dissociation enthalpy (eV)
2-hydroxyethyl	CS(=O)(=O)CCCCCO	CS(=O)(=O)[CH]CCCCO + [H]	4.285
hydroxy	CS(=O)(=O)CCCO	CS(=O)(=O)[CH]CCO + [H]	4.324
allyl	C=CCCCCS(C)(=O)=O	C=CCCC[CH]S(C)(=O)=O + [H]	4.329
methoxy	COCCCS(C)(=O)=O	COCC[CH]S(C)(=O)=O + [H]	4.336
ethynyl	C#CCCCS(C)(=O)=O	C#CCC[CH]S(C)(=O)=O + [H]	4.340
acetoxy	CC(=O)OCCCS(C)(=O)=O	CC(=O)OCC[CH]S(C)(=O)=O + [H]	4.348
formyl	CS(=O)(=O)CCCC=O	CS(=O)(=O)[CH]CCC=O + [H]	4.354
cyano	CS(=O)(=O)CCCC#N	CS(=O)(=O)[CH]CCC#N + [H]	4.384

**Hydrolysis of the C(=O)-O bond with O**

substituent	molecule	product	reaction enthalpy (eV)
aminomethyl	NCC(N)C(=O)OCC(=O)O	NCC(N)C(=O)O + O=C(O)CO	-0.030
acetyl	CC(=O)C(N)C(=O)OCC(=O)O	CC(=O)C(N)C(=O)O + O=C(O)CO	-0.013
hydroxy	NC(O)C(=O)OCC(=O)O	NC(O)C(=O)O + O=C(O)CO	-0.008
carbamoyl	NC(=O)C(N)C(=O)OCC(=O)O	NC(=O)C(N)C(=O)O + O=C(O)CO	0.003
nitro	NC(C(=O)OCC(=O)O)[N+](=O)[O-]	NC(C(=O)O)[N+](=O)[O-] + O=C(O)CO	0.028
ethyl	CCC(N)C(=O)OCC(=O)O	CCC(N)C(=O)O + O=C(O)CO	0.030
hydroxymethyl	NC(CO)C(=O)OCC(=O)O	NC(CO)C(=O)O + O=C(O)CO	0.052
fluoro	NC(F)C(=O)OCC(=O)O	NC(F)C(=O)O + O=C(O)CO	0.054